A relaxed molecule: calculated positions (Å); atoms in no particular order

atom x y z
H1 -1.548 -0.187 -1.861
H2 3.036 -0.518 0.226
C3 -2.440 -0.476 0.009
H4 2.523 0.949 -1.478
C5 0.475 -1.251 2.052
C6 -0.589 1.076 -0.399
C7 -1.257 -0.233 -0.813
H8 -1.239 1.916 -0.631
O9 0.590 1.292 -1.162
H10 -0.366 1.080 0.665
C11 1.727 0.666 -0.805
N12 -3.366 -0.636 0.682
H13 -0.136 -1.686 2.803
H14 -0.569 -1.066 -0.679
C15 2.006 -0.191 0.196
C16 1.153 -0.735 1.194

Bonds of each atom but hydrogen, with their lengths:
C3: C7 1.461, N12 1.156
C5: H13 1.061, C16 1.209
C6: C7 1.527, H8 1.087, O9 1.421, H10 1.087
C7: H1 1.089, C3 1.461, C6 1.527, H14 1.089
O9: C6 1.421, C11 1.346
C11: H4 1.080, O9 1.346, C15 1.347
N12: C3 1.156
C15: H2 1.081, C11 1.347, C16 1.421
C16: C5 1.209, C15 1.421

Double bond: C11=C15
Triple bonds: C3#N12, C5#C16

SMILES: C#C/C=C\OCCC#N

Atoms in the order of the SMILES: C5, C16, C15, C11, O9, C6, C7, C3, N12